Enthalpies of isomers, computed (isolated molecules, 298.15 K):

**C11H7F3N4O5 (±4 kJ/mol)**

isomer,ΔH relative to the lowest isomer listed (kJ/mol)
O=C(COC(=O)c1cn[nH]c1)Oc1ncc(OC(F)(F)F)cn1,0
O=C(O)c1cnc(OCc2c([N+](=O)[O-])cnc(C(F)F)c2F)[nH]1,250

**C12H22N2O2 (±1.1 kJ/mol)**

isomer,ΔH relative to the lowest isomer listed (kJ/mol)
CO[C@@H]1C[C@@H](N)[C@@H]2C[C@H](/C=N\O)CCC[C@H]21,0
CO[C@@H]1C[C@@H](N)[C@@H]2C[C@@H](/C=N/O)CCC[C@H]21,0
CO[C@@H]1C[C@@H](N)[C@H]2C[C@H](/C=N/O)CCC[C@H]21,5
CO[C@@H]1C[C@@H](N)[C@@H]2C[C@@H](/C=N/O)CCC[C@@H]21,6